Deprotonation enthalpies, calculated (gas phase, 298.15 K, from a machine-learned potential, ±0.02 eV)

**CC(C)CNC(=O)CF**

ion formed: atom | deprotonation enthalpy (eV)
- CC(C)C[N-]C(=O)CF: N | 15.463
- CC(C)CNC(=O)[CH-]F: C | 16.304

**CC(=O)NCC(O)C(O)C(N)=O**

- CC(=O)NCC(O)C([O-])C(N)=O: O | 14.924
- CC(=O)[N-]CC(O)C(O)C(N)=O: N | 15.106
- CC(=O)NCC([O-])C(O)C(N)=O: O | 15.159
- CC(=O)NCC(O)C(O)C([NH-])=O: N | 15.176
- [CH2-]C(=O)NCC(O)C(O)C(N)=O: C | 15.673
- CC(=O)NCC(O)[C-](O)C(N)=O: C | 15.761